# Electron affinities of radicals, calculated (gas phase, 298.15 K, ±0.5 kcal/mol)

| radical | anion | electron affinity (kcal/mol) |
| --- | --- | --- |
| COC1=CC=C(CCl)[N]1 | COc1ccc(CCl)[n-]1 | 49.8 |
| COC1=CC=C(C=O)[N]1 | COc1ccc(C=O)[n-]1 | 58.5 |